Conformers, computed (gas phase, atoms numbered as in the SMILES, hydrogens last, ±0.1 kcal/mol):

COC(=O)[C@H]1C[C@H]1SC:

{"conformer": "1", "shape": "C1-O2-C3-O4 0°; O2-C3-C5-C6 179°; C6-C7-S8-C9 150°", "energy_above_the_lowest_kcal_per_mol": 0.00}
{"conformer": "2", "shape": "C1-O2-C3-O4 5°; O2-C3-C5-C6 14°; C6-C7-S8-C9 152°", "energy_above_the_lowest_kcal_per_mol": 0.07}
{"conformer": "3", "shape": "C1-O2-C3-O4 -1°; O2-C3-C5-C6 -176°; C6-C7-S8-C9 -66°", "energy_above_the_lowest_kcal_per_mol": 1.04}
{"conformer": "4", "shape": "C1-O2-C3-O4 5°; O2-C3-C5-C6 6°; C6-C7-S8-C9 -69°", "energy_above_the_lowest_kcal_per_mol": 1.73}

CCOC1(Cl)CCCC1:

{"conformer": "1", "shape": "C1-C2-O3-C4 177°; C2-O3-C4-Cl5 -69°", "energy_above_the_lowest_kcal_per_mol": 0.00}
{"conformer": "2", "shape": "C1-C2-O3-C4 168°; C2-O3-C4-Cl5 -69°", "energy_above_the_lowest_kcal_per_mol": 0.78}
{"conformer": "3", "shape": "C1-C2-O3-C4 -73°; C2-O3-C4-Cl5 85°", "energy_above_the_lowest_kcal_per_mol": 2.84}
{"conformer": "4", "shape": "C1-C2-O3-C4 -68°; C2-O3-C4-Cl5 86°", "energy_above_the_lowest_kcal_per_mol": 3.53}
{"conformer": "5", "shape": "C1-C2-O3-C4 -168°; C2-O3-C4-Cl5 -165°", "energy_above_the_lowest_kcal_per_mol": 5.80}

O=C[C@H](CBr)c1ccc(C(F)(F)F)cc1:

{"conformer": "1", "shape": "O1-C2-C3-C4 5°; C2-C3-C4-Br5 173°; C2-C3-C6-C7 -124°; C8-C9-C10-F11 -31°", "energy_above_the_lowest_kcal_per_mol": 0.00}
{"conformer": "2", "shape": "O1-C2-C3-C4 23°; C2-C3-C4-Br5 71°; C2-C3-C6-C7 -126°; C8-C9-C10-F11 -87°", "energy_above_the_lowest_kcal_per_mol": 0.46}
{"conformer": "3", "shape": "O1-C2-C3-C4 21°; C2-C3-C4-Br5 71°; C2-C3-C6-C7 56°; C8-C9-C10-F11 30°", "energy_above_the_lowest_kcal_per_mol": 0.47}
{"conformer": "4", "shape": "O1-C2-C3-C4 22°; C2-C3-C4-Br5 71°; C2-C3-C6-C7 -126°; C8-C9-C10-F11 -72°", "energy_above_the_lowest_kcal_per_mol": 0.48}
{"conformer": "5", "shape": "O1-C2-C3-C4 -18°; C2-C3-C4-Br5 -70°; C2-C3-C6-C7 -142°; C8-C9-C10-F11 -88°", "energy_above_the_lowest_kcal_per_mol": 1.61}